Tautomeric equilibria (calculated, gas phase, 298.15 K, machine-learned potential, ±0.4 kcal/mol)

tautomer A: tautomer B | ΔH (A to B) (kcal/mol) | ΔG (A to B) (kcal/mol) | B at equilibrium (%)
CONC(O)C(=O)O: CONC(=O)C(O)O | 4.0 | 3.9 | <1
CONC(O)C(=O)O: CON=C(O)C(O)O | 6.2 | 6.0 | <1
CONC(O)C(=O)O: CONC(O)=C(O)O | 25.9 | 25.0 | <1
CP(C)C(N)C(=O)O: CP(C)C(N)=C(O)O | 20.5 | 19.5 | <1
CP(C)C(N)C(=O)O: CP(C)C(=N)C(O)O | 22.4 | 21.7 | <1
CS(=O)C(NS)C(=O)O: CS(=O)C(NS)=C(O)O | 17.4 | 17.0 | <1